Heats of reaction (calculated, isolated molecules, 298.15 K, machine-learned potential, ±3 kJ/mol)

reaction: type; reaction enthalpy (kJ/mol)
CS(=O)C1C=CC2=CC=CC21 + water (O) = CS(=O)C1C=CC2(O)CC=CC12: addition of water to the C=C bond; -71.9
CSC1C=CC2=CC=CC21 + hydrogen peroxide (OO) = CS(=O)C1C=CC2=CC=CC21 + water (O): oxidation of the sulfur atom with hydrogen peroxide; -220.0